Heats of reaction (calculated, isolated molecules, 298.15 K, from a machine-learned potential, ±3 kJ/mol)

reaction: type; heat of reaction (kJ/mol)
CC(=O)OCC(C)(C)CN + chlorine (ClCl) = CC(=O)OCC(C)(C)C(N)Cl + hydrogen chloride (Cl): chlorination of a saturated carbon; -142
CC(=O)OCC(C)(C)CN + methane (C) = CC(=O)OCC(C)(C)C + methylamine (CN): exchange of groups with methane; 24